# Calculated bond dissociation enthalpies of N#CC(CN)CS (gas phase, 298.15 K, from a machine-learned potential, ±1.8 kJ/mol)

{"bond": "C-C", "radicals_formed": "[C]#N + NC[CH]CS", "bond_dissociation_enthalpy_kj_per_mol": 492}
{"bond": "N-H", "radicals_formed": "N#CC(C[NH])CS + hydrogen atom, [H]", "bond_dissociation_enthalpy_kj_per_mol": 420}
{"bond": "C-H", "radicals_formed": "N#CC([CH]S)CN + hydrogen atom, [H]", "bond_dissociation_enthalpy_kj_per_mol": 393}
{"bond": "C-H", "radicals_formed": "N#CC([CH]N)CS + hydrogen atom, [H]", "bond_dissociation_enthalpy_kj_per_mol": 384}
{"bond": "C-H", "radicals_formed": "N#C[C](CN)CS + hydrogen atom, [H]", "bond_dissociation_enthalpy_kj_per_mol": 383}
{"bond": "S-H", "radicals_formed": "N#CC(CN)C[S] + hydrogen atom, [H]", "bond_dissociation_enthalpy_kj_per_mol": 364}
{"bond": "C-N", "radicals_formed": "[CH2]C(C#N)CS + amino radical, [NH2]", "bond_dissociation_enthalpy_kj_per_mol": 364}
{"bond": "C-C", "radicals_formed": "N#C[CH]CN + [CH2]S", "bond_dissociation_enthalpy_kj_per_mol": 314}
{"bond": "C-S", "radicals_formed": "[CH2]C(C#N)CN + sulfanyl radical, [SH]", "bond_dissociation_enthalpy_kj_per_mol": 313}
{"bond": "C-C", "radicals_formed": "N#C[CH]CS + [CH2]N", "bond_dissociation_enthalpy_kj_per_mol": 312}